## Calculated reaction thermochemistry (isolated molecules, 298.15 K, ±0.9 kcal/mol)

reaction,reaction enthalpy (kcal/mol)
NCOC(=O)C(N)Cc1ccccc1 + Br → NC(Cc1ccccc1)C(=O)OCBr + N,2.1
NC(Cc1cccc([N+](=O)[O-])c1)C(=O)OCBr + O → NC(Cc1ccccc1)C(=O)OCBr + O[N+](=O)[O-],29.6
NC(Cl)(Cc1ccccc1)C(=O)OCBr + Cl → NC(Cc1ccccc1)C(=O)OCBr + ClCl,31.6
NC(Cc1cccc(Cl)c1)C(=O)OCBr + Cl → NC(Cc1ccccc1)C(=O)OCBr + ClCl,29.1
CCc1ccccc1 + NCC(=O)OCBr → NC(Cc1ccccc1)C(=O)OCBr + C,-6.3
NC(Cc1ccccc1)C(=O)OCCl + Br → NC(Cc1ccccc1)C(=O)OCBr + Cl,-2.1
NC(Cc1ccc(Cl)cc1)C(=O)OCBr + Cl → NC(Cc1ccccc1)C(=O)OCBr + ClCl,29.5
NC(C(=O)OCBr)C(Cl)c1ccccc1 + Cl → NC(Cc1ccccc1)C(=O)OCBr + ClCl,27.8
COC(=O)COC(=O)C(N)Cc1ccccc1 + O → NC(Cc1ccccc1)C(=O)OCC(=O)O + CO,6.5
COC(=O)C(N)Cc1ccccc1 + O=C=O → NC(Cc1ccccc1)C(=O)OCC(=O)O,8.8
NC(C(=O)OCC(=O)O)C(Cl)c1ccccc1 + Cl → NC(Cc1ccccc1)C(=O)OCC(=O)O + ClCl,28.3
NC(Cl)(Cc1ccccc1)C(=O)OCC(=O)O + Cl → NC(Cc1ccccc1)C(=O)OCC(=O)O + ClCl,31.8
CNC(=O)COC(=O)C(N)Cc1ccccc1 + O → NC(Cc1ccccc1)C(=O)OCC(=O)O + CN,9.3
NC(Cc1ccccc1[N+](=O)[O-])C(=O)OCC(=O)O + O → NC(Cc1ccccc1)C(=O)OCC(=O)O + O[N+](=O)[O-],28.1
NC(Cc1ccc(Cl)cc1)C(=O)OCC(=O)O + Cl → NC(Cc1ccccc1)C(=O)OCC(=O)O + ClCl,30.6
NC(Cc1cccc([N+](=O)[O-])c1)C(=O)OCC(=O)O + O → NC(Cc1ccccc1)C(=O)OCC(=O)O + O[N+](=O)[O-],32.4
NC(Cc1ccccc1)C(=O)OC(Cl)C(F)(F)F + Cl → NC(Cc1ccccc1)C(=O)OCC(F)(F)F + ClCl,24.9
NC(Cc1ccc(Cl)cc1)C(=O)OCC(F)(F)F + Cl → NC(Cc1ccccc1)C(=O)OCC(F)(F)F + ClCl,29.3
NC(Cc1ccccc1[N+](=O)[O-])C(=O)OCC(F)(F)F + O → NC(Cc1ccccc1)C(=O)OCC(F)(F)F + O[N+](=O)[O-],28.0
CC(F)(F)F + COC(=O)C(N)Cc1ccccc1 → NC(Cc1ccccc1)C(=O)OCC(F)(F)F + C,0.7
NC(Cl)(Cc1ccccc1)C(=O)OCC(F)(F)F + Cl → NC(Cc1ccccc1)C(=O)OCC(F)(F)F + ClCl,31.1
NC(Cc1ccc([N+](=O)[O-])cc1)C(=O)OCC(F)(F)F + O → NC(Cc1ccccc1)C(=O)OCC(F)(F)F + O[N+](=O)[O-],30.4
NC(Cc1ccccc1)C(=O)O + OCC(F)(F)F → NC(Cc1ccccc1)C(=O)OCC(F)(F)F + O,-1.9
NC(Cc1cccc(Cl)c1)C(=O)OCC(F)(F)F + Cl → NC(Cc1ccccc1)C(=O)OCC(F)(F)F + ClCl,29.3
NC(Cc1ccccc1)C(=O)OCC=NO + O → NC(Cc1ccccc1)C(=O)OCC=O + NO,13.3
CC(N)Cc1ccccc1 + O=CCOC=O → NC(Cc1ccccc1)C(=O)OCC=O + C,-9.1
NC(Cc1ccccc1Cl)C(=O)OCC=O + Cl → NC(Cc1ccccc1)C(=O)OCC=O + ClCl,28.8
COC(O)COC(=O)C(N)Cc1ccccc1 → NC(Cc1ccccc1)C(=O)OCC=O + CO,15.1
NC(Cc1ccccc1)C(=O)OCC(=O)O + O → NC(Cc1ccccc1)C(=O)OCC=O + OO,87.1
NC(Cc1ccccc1)C(=O)OCC(O)O → NC(Cc1ccccc1)C(=O)OCC=O + O,8.3
CC=O + COC(=O)C(N)Cc1ccccc1 → NC(Cc1ccccc1)C(=O)OCC=O + C,-2.0
NC(Cc1cccc([N+](=O)[O-])c1)C(=O)OCC=O + O → NC(Cc1ccccc1)C(=O)OCC=O + O[N+](=O)[O-],31.1
NC(Cc1cccc([N+](=O)[O-])c1)C(=O)OCCO + O → NC(Cc1ccccc1)C(=O)OCCO + O[N+](=O)[O-],30.8
NC(Cc1ccccc1)C(=O)OCC=O + [H][H] → NC(Cc1ccccc1)C(=O)OCCO,-20.6
NC(Cc1ccccc1)C(=O)OCC(O)Cl + Cl → NC(Cc1ccccc1)C(=O)OCCO + ClCl,32.4
CCO + COC(=O)C(N)Cc1ccccc1 → NC(Cc1ccccc1)C(=O)OCCO + C,-6.2
NC(Cc1cccc(Cl)c1)C(=O)OCCO + Cl → NC(Cc1ccccc1)C(=O)OCCO + ClCl,29.1
NC(Cc1ccccc1Cl)C(=O)OCCO + Cl → NC(Cc1ccccc1)C(=O)OCCO + ClCl,30.8
C=COC(=O)C(N)Cc1ccccc1 + O → NC(Cc1ccccc1)C(=O)OCCO,-9.5
NC(C(=O)OCCO)C(Cl)c1ccccc1 + Cl → NC(Cc1ccccc1)C(=O)OCCO + ClCl,27.5
NC(Cc1cccc([N+](=O)[O-])c1)C(=O)OCF + O → NC(Cc1ccccc1)C(=O)OCF + O[N+](=O)[O-],29.6
NC(Cc1ccccc1)C(=O)O + OCF → NC(Cc1ccccc1)C(=O)OCF + O,0.2
CCc1ccccc1 + NCC(=O)OCF → NC(Cc1ccccc1)C(=O)OCF + C,-6.4
NC(Cl)(Cc1ccccc1)C(=O)OCF + Cl → NC(Cc1ccccc1)C(=O)OCF + ClCl,31.6
NC(C(=O)OCF)C(Cl)c1ccccc1 + Cl → NC(Cc1ccccc1)C(=O)OCF + ClCl,27.8
NC(Cc1ccc(Cl)cc1)C(=O)OCF + Cl → NC(Cc1ccccc1)C(=O)OCF + ClCl,29.5
NC(Cc1ccc([N+](=O)[O-])cc1)C(=O)OCF + O → NC(Cc1ccccc1)C(=O)OCF + O[N+](=O)[O-],30.7
CC(=O)OCF + NCCc1ccccc1 → NC(Cc1ccccc1)C(=O)OCF + C,-5.2